## Calculated bond dissociation enthalpies (isolated molecules, 298.15 K, ±0.5 kcal/mol)

### CC1CC2CCCC12

bond: radicals formed, bond dissociation enthalpy (kcal/mol)
C-H: CC1CC2CCC[C]12 + [H] (hydrogen atom), 102.1
C-H: CC1C[C]2CCCC21 + [H] (hydrogen atom), 102.0
C-H: [CH2]C1CC2CCCC12 + [H] (hydrogen atom), 100.8
C-H: CC1[CH]C2CCCC12 + [H] (hydrogen atom), 100.2
C-H: CC1CC2C[CH]CC12 + [H] (hydrogen atom), 99.0
C-H: CC1CC2[CH]CCC12 + [H] (hydrogen atom), 97.7
C-H: CC1CC2CC[CH]C12 + [H] (hydrogen atom), 97.6
C-H: C[C]1CC2CCCC12 + [H] (hydrogen atom), 96.9
C-C: [CH3] (methyl radical) + [CH]1CC2CCCC12, 89.4

### CC1CC2CCCC2CCN1

C-H: [CH2]C1CC2CCCC2CCN1 + [H] (hydrogen atom), 102.3
C-H: CC1[CH]C2CCCC2CCN1 + [H] (hydrogen atom), 97.7
C-H: CC1CC2C[CH]CC2CCN1 + [H] (hydrogen atom), 96.8
C-H: CC1CC2CCCC2[CH]CN1 + [H] (hydrogen atom), 96.6
C-H: CC1CC2CC[CH]C2CCN1 + [H] (hydrogen atom), 96.4
C-H: CC1CC2[CH]CCC2CCN1 + [H] (hydrogen atom), 96.4
N-H: CC1CC2CCCC2CC[N]1 + [H] (hydrogen atom), 94.2
C-H: CC1C[C]2CCCC2CCN1 + [H] (hydrogen atom), 92.9
C-H: CC1CC2CCCC2C[CH]N1 + [H] (hydrogen atom), 92.7
C-H: CC1CC2CCC[C]2CCN1 + [H] (hydrogen atom), 92.7
C-H: C[C]1CC2CCCC2CCN1 + [H] (hydrogen atom), 89.8
C-C: [CH3] (methyl radical) + [CH]1CC2CCCC2CCN1, 81.9